# Computed electron affinities of radicals (gas phase, 298.15 K, ±0.02 eV)

radical: anion | electron affinity (eV)
- [CH2]C(=O)OC1CC1: [CH2-]C(=O)OC1CC1 | 1.779
- CC(CCC[O])OC(=O)Cc1cccs1: CC(CCC[O-])OC(=O)Cc1cccs1 | 2.048
- CC(CCCO)OC(=O)[CH]c1cccs1: CC(CCCO)OC(=O)[CH-]c1cccs1 | 2.193
- CS[CH]C(=O)Nc1cccc(C=O)c1: CS[CH-]C(=O)Nc1cccc(C=O)c1 | 2.326
- O=S(=O)([CH]S)NCCO: O=S(=O)([CH-]S)NCCO | 2.398
- C=CC[N]C(=O)OCC(F)(F)F: C=CC[N-]C(=O)OCC(F)(F)F | 3.181
- CSCC(=O)[N]c1cccc(C=O)c1: CSCC(=O)[N-]c1cccc(C=O)c1 | 3.185
- O=S(=O)(C[S])NCCO: O=S(=O)(C[S-])NCCO | 3.379
- O=S(=O)(CS)[N]CCO: O=S(=O)(CS)[N-]CCO | 3.522
- [O]C(=O)c1cccnn1: O=C([O-])c1cccnn1 | 3.829